Conformers (calculated, gas phase, atoms numbered as in the SMILES, hydrogens last, from a machine-learned potential, ±0.1 kcal/mol):

C=C(C)/C=C/C=C\C=C\C(C)C

conformer: shape | ΔE (kcal/mol)
- 1: C1-C2-C4-C5 180°; C4-C5-C6-C7 180°; C6-C7-C8-C9 -180°; C8-C9-C10-C11 119° | 0.00
- 2: C1-C2-C4-C5 -180°; C4-C5-C6-C7 -179°; C6-C7-C8-C9 179°; C8-C9-C10-C11 122° | 0.23
- 3: C1-C2-C4-C5 -32°; C4-C5-C6-C7 179°; C6-C7-C8-C9 180°; C8-C9-C10-C11 120° | 3.14
- 4: C1-C2-C4-C5 180°; C4-C5-C6-C7 176°; C6-C7-C8-C9 -44°; C8-C9-C10-C11 -123° | 3.16
- 5: C1-C2-C4-C5 -32°; C4-C5-C6-C7 179°; C6-C7-C8-C9 -180°; C8-C9-C10-C11 3° | 3.38

C=C(C)/C=C/C=C/C=C/C(F)(F)F

- 1: C1-C2-C4-C5 180°; C4-C5-C6-C7 180°; C6-C7-C8-C9 -180°; C8-C9-C10-F11 121° | 0.00
- 2: C1-C2-C4-C5 -180°; C4-C5-C6-C7 179°; C6-C7-C8-C9 -26°; C8-C9-C10-F11 121° | 3.09
- 3: C1-C2-C4-C5 32°; C4-C5-C6-C7 -179°; C6-C7-C8-C9 -180°; C8-C9-C10-F11 -117° | 3.18
- 4: C1-C2-C4-C5 -31°; C4-C5-C6-C7 179°; C6-C7-C8-C9 -27°; C8-C9-C10-F11 121° | 6.22
- 5: C1-C2-C4-C5 179°; C4-C5-C6-C7 -27°; C6-C7-C8-C9 -30°; C8-C9-C10-F11 0° | 6.26